Computed conformers (isolated molecules, atoms numbered as in the SMILES, hydrogens last, ±0.004 eV):

CCOC(=O)[C@H]1C[C@@H](C#N)S[C@@H](Nc2ccccc2)C1:

| conformer | shape | energy above the lowest (eV) |
| --- | --- | --- |
| 1 | C1-C2-O3-C4 179°; C2-O3-C4-O5 1°; O3-C4-C6-C7 66°; S11-C12-N13-C14 -92°; C12-N13-C14-C15 23°; C4 on C6 equatorial; C9 on C8 equatorial; N13 on C12 equatorial | 0.000 |
| 2 | C1-C2-O3-C4 179°; C2-O3-C4-O5 0°; O3-C4-C6-C7 -79°; S11-C12-N13-C14 -65°; C12-N13-C14-C15 161°; C4 on C6 equatorial; C9 on C8 equatorial; N13 on C12 equatorial | 0.000 |
| 3 | C1-C2-O3-C4 -82°; C2-O3-C4-O5 -2°; O3-C4-C6-C7 -82°; S11-C12-N13-C14 -66°; C12-N13-C14-C15 -20°; C4 on C6 equatorial; C9 on C8 equatorial; N13 on C12 equatorial | 0.001 |
| 4 | C1-C2-O3-C4 83°; C2-O3-C4-O5 1°; O3-C4-C6-C7 -63°; S11-C12-N13-C14 -65°; C12-N13-C14-C15 163°; C4 on C6 equatorial; C9 on C8 equatorial; N13 on C12 equatorial | 0.001 |
| 5 | C1-C2-O3-C4 -82°; C2-O3-C4-O5 -4°; O3-C4-C6-C7 159°; S11-C12-N13-C14 -168°; C12-N13-C14-C15 27°; C4 on C6 equatorial; C9 on C8 equatorial; N13 on C12 equatorial | 0.051 |

CCOC(=O)[C@H]1C[C@](NCO)(C(C)(C)C)CC[C@H]1Cl:

| conformer | shape | energy above the lowest (eV) |
| --- | --- | --- |
| 1 | C1-C2-O3-C4 -175°; C2-O3-C4-O5 1°; O3-C4-C6-C7 72°; C7-C8-N9-C10 -57°; C8-N9-C10-O11 157°; C4 on C6 axial; N9 on C8 axial; C12 on C8 equatorial; Cl19 on C18 equatorial; hydrogen bond O11-H···O5 2.11 Å | 0.000 |
| 2 | C1-C2-O3-C4 178°; C2-O3-C4-O5 3°; O3-C4-C6-C7 -126°; C7-C8-N9-C10 160°; C8-N9-C10-O11 -134°; C4 on C6 axial; N9 on C8 axial; C12 on C8 equatorial; Cl19 on C18 equatorial | 0.028 |
| 3 | C1-C2-O3-C4 -104°; C2-O3-C4-O5 1°; O3-C4-C6-C7 -132°; C7-C8-N9-C10 -64°; C8-N9-C10-O11 -90°; C4 on C6 axial; N9 on C8 axial; C12 on C8 equatorial; Cl19 on C18 equatorial | 0.170 |
| 4 | C1-C2-O3-C4 -84°; C2-O3-C4-O5 3°; O3-C4-C6-C7 -12°; C7-C8-N9-C10 -25°; C8-N9-C10-O11 -158° | 0.277 |
| 5 | C1-C2-O3-C4 177°; C2-O3-C4-O5 2°; O3-C4-C6-C7 -4°; C7-C8-N9-C10 140°; C8-N9-C10-O11 164°; C4 on C6 equatorial; N9 on C8 equatorial; C12 on C8 axial; Cl19 on C18 axial | 0.289 |

CCOC(=O)[C@H]1C[C@@](NCO)(C(C)(C)C)CC[C@@H]1Cl:

| conformer | shape | energy above the lowest (eV) |
| --- | --- | --- |
| 1 | C1-C2-O3-C4 176°; C2-O3-C4-O5 3°; O3-C4-C6-C7 -81°; C7-C8-N9-C10 -160°; C8-N9-C10-O11 106°; C4 on C6 equatorial; N9 on C8 axial; C12 on C8 equatorial; Cl19 on C18 equatorial | 0.000 |
| 2 | C1-C2-O3-C4 -83°; C2-O3-C4-O5 1°; O3-C4-C6-C7 -80°; C7-C8-N9-C10 -166°; C8-N9-C10-O11 -85°; C4 on C6 equatorial; N9 on C8 axial; C12 on C8 equatorial; Cl19 on C18 equatorial | 0.021 |
| 3 | C1-C2-O3-C4 -178°; C2-O3-C4-O5 -2°; O3-C4-C6-C7 114°; C7-C8-N9-C10 30°; C8-N9-C10-O11 -86°; C4 on C6 equatorial; N9 on C8 axial; C12 on C8 equatorial; Cl19 on C18 equatorial | 0.035 |
| 4 | C1-C2-O3-C4 81°; C2-O3-C4-O5 1°; O3-C4-C6-C7 97°; C7-C8-N9-C10 55°; C8-N9-C10-O11 -150°; C4 on C6 equatorial; N9 on C8 axial; C12 on C8 equatorial; Cl19 on C18 equatorial | 0.082 |